Computed acidities of C=C(C)CC(OC(C)=O)c1ccc(OC)cc1 (isolated molecules, 298.15 K, machine-learned potential, ±3 kJ/mol)

ion formed: atom | deprotonation enthalpy (kJ/mol)
C=C(C)CC(OC([CH2-])=O)c1ccc(OC)cc1: C | 1537